Tautomeric equilibria, calculated (isolated molecules, 298.15 K, from a machine-learned potential, ±1.9 kJ/mol):

tautomer A: tautomer B; ΔH (A to B) (kJ/mol); ΔG (A to B) (kJ/mol)
COC(=O)CNC(O)=CO: COC(=O)CNC(=O)CO; -108; -113
COC(O)=CNC(O)C=O: COC(=O)CNC(=O)CO; -192; -193
COC(O)=CNC(O)=CO: COC(=O)CNC(=O)CO; -219; -220
COC(O)=CNC(=O)CO: COC(=O)CNC(=O)CO; -95; -99